A molecule relaxed and distorted: calculated positions (Å); atoms in the order of the SMILES, hydrogens last

C#CCC(=O)C(=O)[S@](C)=O:

Relaxed:
Positions:
C1 1.181 -0.941 -2.637
C2 0.343 -0.146 -2.294
C3 -0.680 0.764 -1.793
C4 -1.308 0.250 -0.514
O5 -2.404 0.555 -0.128
C6 -0.472 -0.723 0.348
O7 -0.804 -1.840 0.612
S8 1.092 0.034 1.006
C9 0.520 -0.095 2.711
O10 1.036 1.462 0.613
H11 1.924 -1.627 -2.958
H12 -0.228 1.727 -1.540
H13 -1.475 0.928 -2.518
H14 -0.379 0.507 2.829
H15 1.321 0.289 3.337
H16 0.331 -1.145 2.927

4361 meV higher:
Positions:
C1 1.225 -0.919 -2.620
C2 0.350 -0.302 -2.220
C3 -0.749 0.769 -1.707
C4 -1.187 0.196 -0.400
O5 -2.521 0.605 -0.193
C6 -0.489 -0.645 0.319
O7 -0.712 -1.760 0.548
S8 0.964 0.094 1.071
C9 0.584 -0.079 2.658
O10 0.910 1.424 0.629
H11 1.868 -1.714 -2.980
H12 -0.186 1.748 -1.500
H13 -1.411 1.009 -2.395
H14 -0.326 0.440 2.779
H15 1.306 0.269 3.202
H16 0.236 -1.034 2.862